# Bonds broken and formed (computed, isolated molecules, 298.15 K, bond dissociation enthalpies in kJ/mol, ±1.9 kJ/mol)

aniline (Nc1ccccc1) + hydrogen bromide (Br) -> NBr + benzene (c1ccccc1): ΔH 110.8 kJ/mol
  broken: N-C in aniline (Nc1ccccc1) 434.9, Br-H in hydrogen bromide (Br) 364.7
  formed: N-Br in NBr 217.8, C-H in benzene (c1ccccc1) 471.0